Isomers (calculated, isolated molecules, 298.15 K)

**C6H13NOS (±0.8 kJ/mol)**

isomer,enthalpy above the lowest of these (kJ/mol)
NC[C@H]1CCC[C@H](S)O1,15.2
NC[C@H]1CCC[C@@H](S)O1,0.0

**C16H12N4O4 (±4 kJ/mol)**

isomer,enthalpy above the lowest of these (kJ/mol)
CC(=O)NC(=O)c1onnc1NC(=O)c1cccc2ccccc12,47.9
O=Cc1cc2cncc(C(=O)O)c2cc1[C@H](CO)c1cncnn1,92.7
CC(=O)c1c(O)ccc2cc(N(C(=O)O)c3cnncn3)ccc12,0.0

**C10H15F3S (±1 kJ/mol)**

isomer,enthalpy above the lowest of these (kJ/mol)
FC(F)(F)[C@H]1C[C@@H]2CC[C@@H](S)C[C@H]2C1,0.0
FC(F)(F)[C@H]1C[C@H]2CC[C@H](S)C[C@@H]2C1,0.1
FC(F)(F)[C@H]1C[C@@H]2CC[C@H](S)C[C@@H]2C1,11.8
FC(F)(F)[C@H]1C[C@@H]2CC[C@H](S)C[C@H]2C1,4.1

**C15H13F3O (±3 kJ/mol)**

isomer,enthalpy above the lowest of these (kJ/mol)
Cc1ccccc1[C@H](O)c1ccccc1C(F)(F)F,0.0
CC(OC(F)(F)F)(c1ccccc1)c1ccccc1,1.9

**C6H10N4O3 (±1 kJ/mol)**

isomer,enthalpy above the lowest of these (kJ/mol)
O/N=C\O[C@H](Cc1ncc[nH]1)NO,2.2
O/N=C/O[C@H](Cc1ncc[nH]1)NO,0.0

**C6H9F3O2Si (±2 kJ/mol)**

isomer,enthalpy above the lowest of these (kJ/mol)
C=C[C@H](O/C=C/[SiH3])OC(F)(F)F,168.9
C=CO[C@H]([SiH3])/C=C\OC(F)(F)F,201.1
C[Si](C)(C)C(=O)C(=O)C(F)(F)F,0.0

**C4H6F2O (±1.4 kJ/mol)**

isomer,enthalpy above the lowest of these (kJ/mol)
C[C@H]1O[C@@H]1C(F)F,72.0
C/C(O)=C/C(F)F,0.0

**C12H13NO2S (±1.1 kJ/mol)**

isomer,enthalpy above the lowest of these (kJ/mol)
C=C[C@H](S/C=C\c1ccncc1)C(=O)OC,4.9
C=C[C@H](S/C=C/c1ccncc1)C(=O)OC,0.0